Calculated reaction energies (gas phase, 298.15 K, machine-learned potential, ±0.6 kcal/mol)

reaction: ΔH (kcal/mol)
N=C(CCN)C1CO1 + water, O -> N=C(CCN)C(O)CO: -23.6
N=C(CCN)C1CO1 + methane, C -> CCCN + N=CC1CO1: 10.3
N=C(CCN)C1CO1 + chlorine, ClCl -> N=C(CCN)C1OC1Cl + hydrogen chloride, Cl: -27.9
N=C(CCN)C1CO1 + hydrogen, [H][H] -> NCCC(N)C1CO1: -19.8
N=C(CCN)C1CO1 + methane, C -> CC(=N)C1CO1 + ethylamine, CCN: 4.3
N=C(CCN)C1CO1 + chlorine, ClCl -> N=C(C(Cl)CN)C1CO1 + hydrogen chloride, Cl: -28.6
N=C(CCN)c1ccc(N)cc1 + hydrogen, [H][H] -> NCCC(N)c1ccc(N)cc1: -18.2
N=C(CCN)c1ccc(N)cc1 + chlorine, ClCl -> N=C(CC(N)Cl)c1ccc(N)cc1 + hydrogen chloride, Cl: -35.2
N=C(CCN)c1ccc(N)cc1 + chlorine, ClCl -> N=C(c1ccc(N)cc1)C(Cl)CN + hydrogen chloride, Cl: -28.6
N=C(CCN)c1ccc(N)cc1 + methane, C -> CCC(=N)c1ccc(N)cc1 + methylamine, CN: 5.5
N=C(CCN)c1ccc(N)cc1 + chlorine, ClCl -> N=C(CCN)c1ccc(N)cc1Cl + hydrogen chloride, Cl: -27.3
N=C(CCN)c1ccc(N)cc1 + nitric acid, O[N+](=O)[O-] -> N=C(CCN)c1ccc(N)cc1[N+](=O)[O-] + water, O: -24.9
N=C(CCN)c1ccc(N)cc1 + nitric acid, O[N+](=O)[O-] -> N=C(CCN)c1ccc(N)c([N+](=O)[O-])c1 + water, O: -32.2
N=C(CCN)c1ccc(N)cc1 + chlorine, ClCl -> N=C(CCN)c1ccc(N)c(Cl)c1 + hydrogen chloride, Cl: -30.3
N=C(CCO)C1CO1 + methane, C -> methyloxirane, CC1CO1 + N=CCCO: 7.5
N=C(CCO)C1CO1 + methane, C -> 1-propanol, CCCO + N=CC1CO1: 11.7
N=C(CCO)C1CO1 + chlorine, ClCl -> N=C(CC(O)Cl)C1CO1 + hydrogen chloride, Cl: -34.9
N=C(CCO)C1CO1 -> C=CC(=N)C1CO1 + water, O: 10.4
N=C(CCO)C1CO1 -> N=C(CC=O)C1CO1 + hydrogen, [H][H]: 21.3
N=C(CCO)C1CO1 + chlorine, ClCl -> N=C(C(Cl)CO)C1CO1 + hydrogen chloride, Cl: -28.4
N=C(CCO)C1CO1 + water, O -> N=C(CCO)C(O)CO: -21.4
N=C(CCO)C1CO1 + hydrogen, [H][H] -> NC(CCO)C1CO1: -20.1
N=C(CCl)C(=O)O + hydrogen, [H][H] -> NC(CCl)C(=O)O: -22.9
N=C(CCl)C(=O)O + methanol, CO -> COC(=O)C(=N)CCl + water, O: -2.2
N=C(CCl)C(=O)O + chlorine, ClCl -> N=C(C(=O)O)C(Cl)Cl + hydrogen chloride, Cl: -20.0
N=C(CCl)C(=O)O + methane, C -> CC(=N)CCl + formic acid, O=CO: 6.6
N=C(CCl)C(=O)O + methylamine, CN -> CNC(=O)C(=N)CCl + water, O: -6.2
N=C(CCl)C(=O)O -> N=CCCl + carbon dioxide, O=C=O: -3.9
N=C(CCl)C(=O)O + methane, C -> acetic acid, CC(=O)O + N=CCCl: 5.2
N=C(CCl)C(=O)O + water, O -> N=C(CO)C(=O)O + hydrogen chloride, Cl: 4.1
N=C(CF)B(O)O + chlorine, ClCl -> N=C(B(O)O)C(F)Cl + hydrogen chloride, Cl: -31.4
N=C(CF)B(O)O + methane, C -> CCF + N=CB(O)O: 3.9
N=C(CF)B(O)O + hydrogen, [H][H] -> NC(CF)B(O)O: -25.4
N=C(CF)B(O)O + methane, C -> CC(=N)B(O)O + fluoromethane, CF: 1.7
N=C(CF)CC1CCC1 + hydrogen, [H][H] -> CCCCCC(=N)CF: -33.1
N=C(CF)CC1CCC1 + hydrogen, [H][H] -> NC(CF)CC1CCC1: -22.2
N=C(CF)CC1CCC1 + methane, C -> ethylcyclobutane, CCC1CCC1 + N=CCF: 8.4
N=C(CF)CC1CCC1 + methane, C -> CCF + N=CCC1CCC1: 5.4
N=C(CF)CC1CCC1 + hydrogen, [H][H] -> CCC(C)CC(=N)CF: -35.0
N=C(CF)CC1CCC1 + chlorine, ClCl -> N=C(CC1CCC1)C(F)Cl + hydrogen chloride, Cl: -29.3
N=C(CF)CC1CCC1 + chlorine, ClCl -> N=C(CF)CC1(Cl)CCC1 + hydrogen chloride, Cl: -32.1